**Isomers of C10H14O3Si, calculated (gas phase, 298.15 K, from a machine-learned potential, ±0.03 eV)**

isomer: enthalpy above the lowest of these (eV)
O=C(O)C[SiH2]OCCc1ccccc1: 0.000
CC(=O)OCO[SiH2]c1ccc(C)cc1: 0.235
COC(=O)[SiH2]OCc1ccc(C)cc1: 0.879
COc1ccc(CC(=O)OC[SiH3])cc1: 2.356